# Calculated geometry (gas phase, Å, at the energy minimum)

## C[Si](C)(C)[C@H]1CCC[C@H]2CS[C@H](OCc3ncns3)C[C@@H]21, C15H26N2OS2Si

47
C[Si](C)(C)[C@H]1CCC[C@H]2CS[C@H](OCc3ncns3)C[C@@H]21 C15H26N2OS2Si
C -2.8843 -0.4280 -2.9410
Si -1.8295 0.2199 -1.5348
C -0.3389 1.0899 -2.2632
C -2.8987 1.4301 -0.5853
C -1.2629 -1.2414 -0.4573
C -1.0992 -2.5019 -1.3206
C -0.6719 -3.7125 -0.5021
C 0.6106 -3.4197 0.2590
C 0.4594 -2.1970 1.1598
C 1.7689 -1.9581 1.9032
S 1.6740 -0.6336 3.1294
C 1.1385 0.6455 1.9480
O 0.9264 1.8487 2.6558
C 2.0789 2.6403 2.7622
C 2.3208 3.4497 1.5138
N 1.8606 3.1415 0.3277
C 2.2916 4.0842 -0.5616
N 3.0417 5.0793 -0.1533
S 3.2569 4.8852 1.4697
C -0.1380 0.2645 1.2410
C 0.0212 -0.9668 0.3496
H -3.2665 0.4092 -3.5280
H -3.7444 -0.9885 -2.5700
H -2.3254 -1.0786 -3.6139
H -0.6615 1.8577 -2.9693
H 0.2944 0.3880 -2.8099
H 0.2742 1.5724 -1.4998
H -3.3360 2.1542 -1.2756
H -2.3553 1.9851 0.1779
H -3.7223 0.9079 -0.0945
H -2.0683 -1.4377 0.2660
H -0.3454 -2.3148 -2.0951
H -2.0305 -2.7225 -1.8435
H -0.5389 -4.5800 -1.1513
H -1.4649 -3.9628 0.2089
H 1.4210 -3.2353 -0.4552
H 0.9084 -4.2823 0.8596
H -0.3196 -2.4032 1.9034
H 2.0607 -2.8521 2.4548
H 2.5692 -1.7340 1.1926
H 1.9338 0.7768 1.2098
H 2.9600 2.0245 2.9722
H 1.9329 3.3124 3.6065
H 2.0137 4.0087 -1.6022
H -0.4189 1.1313 0.6427
H -0.9227 0.0998 1.9838
H 0.8265 -0.7559 -0.3701

Rotational constants (GHz): 0.327, 0.157, 0.119

## C[Si](C)(C)[C@H]1CCC[C@H]2CS[C@@H](OCc3ncns3)C[C@H]21, C15H26N2OS2Si

47
C[Si](C)(C)[C@H]1CCC[C@H]2CS[C@@H](OCc3ncns3)C[C@H]21 C15H26N2OS2Si
C -3.6538 -1.9378 1.4446
Si -2.3731 -0.7661 0.7462
C -1.9725 0.5419 2.0234
C -3.0989 0.0359 -0.7831
C -0.8322 -1.7920 0.3539
C -0.9785 -2.5975 -0.9418
C 0.1769 -3.5784 -1.0948
C 1.4983 -2.8240 -1.1040
C 1.7055 -1.9574 0.1411
C 3.0039 -1.1542 -0.0468
S 3.0364 0.3855 0.8967
C 1.6441 1.1921 0.0446
O 2.0500 1.9580 -1.0797
C 2.7006 3.1615 -0.7359
C 1.6985 4.2206 -0.3925
N 1.9653 5.3477 0.2122
C 0.8035 6.0592 0.3184
N -0.3162 5.5596 -0.1478
S 0.0387 4.0860 -0.7987
C 0.6054 0.2005 -0.4687
C 0.5036 -1.0342 0.4266
H -3.8835 -2.7395 0.7408
H -4.5856 -1.4146 1.6644
H -3.3026 -2.3974 2.3698
H -1.2710 1.2863 1.6426
H -2.8787 1.0701 2.3248
H -1.5339 0.0988 2.9191
H -4.0371 0.5326 -0.5280
H -2.4425 0.7840 -1.2281
H -3.3205 -0.7096 -1.5483
H -0.7979 -2.5297 1.1706
H -0.9947 -1.9210 -1.8027
H -1.9319 -3.1320 -0.9499
H 0.1582 -4.2867 -0.2612
H 0.0739 -4.1599 -2.0126
H 2.3400 -3.5139 -1.2009
H 1.5251 -2.1820 -1.9907
H 1.8215 -2.6175 1.0061
H 3.8747 -1.7286 0.2652
H 3.1449 -0.8987 -1.0980
H 1.2056 1.8511 0.8008
H 3.2725 3.4748 -1.6079
H 3.3963 3.0225 0.0950
H 0.8064 7.0291 0.7913
H 0.8889 -0.0739 -1.4866
H -0.3442 0.7307 -0.5456
H 0.6106 -0.6818 1.4562

Rotational constants (GHz): 0.337, 0.163, 0.124